## Bonds broken and formed, computed (isolated molecules, 298.15 K, bond dissociation enthalpies in kcal/mol, ±0.6 kcal/mol)

COCC=Cc1cccc(C(=O)O)c1 + hydrogen sulfide (S) -> COCC=CS + benzoic acid (O=C(O)c1ccccc1): ΔH 8.3 kcal/mol
  broken: C-C in COCC=Cc1cccc(C(=O)O)c1 117.4, S-H in hydrogen sulfide (S) 90.9
  formed: C-S in COCC=CS 87.0, C-H in benzoic acid (O=C(O)c1ccccc1) 113.0